Computed conformers (isolated molecules, atoms numbered as in the SMILES, hydrogens last, from a machine-learned potential, ±0.004 eV):

COc1ccc(CNC(=O)[C@@H](C)N)cc1:

conformer,shape,relative energy (eV)
1,C1-O2-C3-C4 0°; C5-C6-C7-N8 -75°; C6-C7-N8-C9 91°; C7-N8-C9-O10 3°; N8-C9-C11-C12 -100°,0.000
2,C1-O2-C3-C4 -179°; C5-C6-C7-N8 103°; C6-C7-N8-C9 88°; C7-N8-C9-O10 5°; N8-C9-C11-C12 -139°,0.016
3,C1-O2-C3-C4 0°; C5-C6-C7-N8 105°; C6-C7-N8-C9 167°; C7-N8-C9-O10 1°; N8-C9-C11-C12 -141°,0.055
4,C1-O2-C3-C4 -1°; C5-C6-C7-N8 104°; C6-C7-N8-C9 91°; C7-N8-C9-O10 11°; N8-C9-C11-C12 94°,0.081

COc1ccc(CNC(=O)[C@@H](N)C(C)C)cc1:

conformer,shape,relative energy (eV)
1,C1-O2-C3-C4 0°; C5-C6-C7-N8 97°; C6-C7-N8-C9 86°; C7-N8-C9-O10 9°; N8-C9-C11-N12 -12°,0.000
2,C1-O2-C3-C4 1°; C5-C6-C7-N8 110°; C6-C7-N8-C9 93°; C7-N8-C9-O10 3°; N8-C9-C11-N12 12°; hydrogen bond N8-H···N12 2.12 Å,0.002
3,C1-O2-C3-C4 1°; C5-C6-C7-N8 112°; C6-C7-N8-C9 91°; C7-N8-C9-O10 6°; N8-C9-C11-N12 -11°,0.004
4,C1-O2-C3-C4 1°; C5-C6-C7-N8 -105°; C6-C7-N8-C9 -89°; C7-N8-C9-O10 -6°; N8-C9-C11-N12 9°,0.010
5,C1-O2-C3-C4 -180°; C5-C6-C7-N8 -106°; C6-C7-N8-C9 -92°; C7-N8-C9-O10 -2°; N8-C9-C11-N12 -14°; hydrogen bond N8-H···N12 2.14 Å,0.034

CP(C)[C@@H](N)C(=O)NC[C@H]1CO1:

conformer,shape,relative energy (eV)
1,C1-P2-C4-N5 167°; P2-C4-N5-H20 -40°; P2-C4-C6-O7 74°; C4-C6-N8-C9 174°; C6-N8-C9-C10 -86°,0.000
2,C1-P2-C4-N5 168°; P2-C4-N5-H20 -38°; P2-C4-C6-O7 75°; C4-C6-N8-C9 -178°; C6-N8-C9-C10 123°; hydrogen bond N8-H···N5 2.14 Å,0.098
3,C1-P2-C4-N5 161°; P2-C4-N5-H20 -81°; P2-C4-C6-O7 46°; C4-C6-N8-C9 -178°; C6-N8-C9-C10 -84°,0.102
4,C1-P2-C4-N5 90°; P2-C4-N5-H20 -33°; P2-C4-C6-O7 88°; C4-C6-N8-C9 176°; C6-N8-C9-C10 -83°,0.121
5,C1-P2-C4-N5 -51°; P2-C4-N5-H20 -169°; P2-C4-C6-O7 75°; C4-C6-N8-C9 168°; C6-N8-C9-C10 -74°,0.123

CP(C)CNC(=O)[C@@H](N)C(F)(F)F:

conformer,shape,relative energy (eV)
1,C1-P2-C4-N5 -49°; P2-C4-N5-C6 98°; C4-N5-C6-O7 2°; N5-C6-C8-N9 19°; C6-C8-N9-H24 76°,0.000
2,C1-P2-C4-N5 -52°; P2-C4-N5-C6 98°; C4-N5-C6-O7 3°; N5-C6-C8-N9 -24°; C6-C8-N9-H24 172°,0.002
3,C1-P2-C4-N5 -53°; P2-C4-N5-C6 -98°; C4-N5-C6-O7 -4°; N5-C6-C8-N9 15°; C6-C8-N9-H24 -165°,0.009
4,C1-P2-C4-N5 -51°; P2-C4-N5-C6 -97°; C4-N5-C6-O7 -3°; N5-C6-C8-N9 -170°; C6-C8-N9-H24 -138°; hydrogen bond N9-H···O7 2.06 Å,0.011

CP(C)CNC(=O)[C@@H](N)C(N)=O:

conformer,shape,relative energy (eV)
1,C1-P2-C4-N5 -50°; P2-C4-N5-C6 99°; C4-N5-C6-O7 4°; N5-C6-C8-N9 -5°; C6-C8-N9-H23 131°; hydrogen bond N5-H···N9 2.09 Å; hydrogen bond N9-H···O12 2.06 Å; hydrogen bond N11-H···O7 2.00 Å,0.000
2,C1-P2-C4-N5 52°; P2-C4-N5-C6 103°; C4-N5-C6-O7 0°; N5-C6-C8-N9 -167°; C6-C8-N9-H23 -12°; hydrogen bond N5-H···O12 1.97 Å; hydrogen bond N9-H···O7 2.06 Å,0.045
3,C1-P2-C4-N5 72°; P2-C4-N5-C6 -103°; C4-N5-C6-O7 -2°; N5-C6-C8-N9 -4°; C6-C8-N9-H23 130°; hydrogen bond N5-H···N9 2.10 Å; hydrogen bond N9-H···O12 2.07 Å; hydrogen bond N11-H···O7 1.99 Å,0.051
4,C1-P2-C4-N5 173°; P2-C4-N5-C6 -102°; C4-N5-C6-O7 -4°; N5-C6-C8-N9 -170°; C6-C8-N9-H23 -12°; hydrogen bond N5-H···O12 1.99 Å; hydrogen bond N9-H···O7 2.05 Å,0.082
5,C1-P2-C4-N5 70°; P2-C4-N5-C6 98°; C4-N5-C6-O7 5°; N5-C6-C8-N9 -5°; C6-C8-N9-H23 -111°; hydrogen bond N5-H···N9 2.09 Å; hydrogen bond N9-H···O12 2.05 Å; hydrogen bond N11-H···O7 2.00 Å,0.084

CP(C)CNC(=O)[C@@H](N)Cl:

conformer,shape,relative energy (eV)
1,C1-P2-C4-N5 175°; P2-C4-N5-C6 -103°; C4-N5-C6-O7 -10°; N5-C6-C8-N9 153°; C6-C8-N9-H21 169°,0.000
2,C1-P2-C4-N5 -74°; P2-C4-N5-C6 104°; C4-N5-C6-O7 2°; N5-C6-C8-N9 16°; C6-C8-N9-H21 -167°,0.098